Electron affinities of radicals, computed (gas phase, 298.15 K, from a machine-learned potential, ±0.5 kcal/mol)

radical: anion | electron affinity (kcal/mol)
[O]Nc1cnnnc1: [O-]Nc1cnnnc1 | 50.7
O[N]c1cnnnc1: O[N-]c1cnnnc1 | 59.1